**Reaction enthalpies from bond strengths, calculated (isolated molecules, 298.15 K, bond dissociation enthalpies in kcal/mol, ±0.6 kcal/mol)**

O=C(OCO)OCc1ccc([N+](=O)[O-])cc1 + hydrogen fluoride (F) -> O=[N+]([O-])c1ccc(F)cc1 + COC(=O)OCO
Broken: C-C in O=C(OCO)OCc1ccc([N+](=O)[O-])cc1 102.0, F-H in hydrogen fluoride (F) 136.3
Formed: C-F in O=[N+]([O-])c1ccc(F)cc1 126.6, C-H in COC(=O)OCO 100.1
ΔH = 238.3 - 226.7 = 11.6 kcal/mol